Tautomeric equilibria (calculated, gas phase, 298.15 K, ±1 to 4 kJ/mol)

{"tautomer_a": "CC(=O)CSC[Si](C)(C)C", "tautomer_b": "C=C(O)CSC[Si](C)(C)C", "delta_h_a_to_b_kj_per_mol": 42.6, "delta_g_a_to_b_kj_per_mol": 45.5}
{"tautomer_a": "CC(=O)CSC[Si](C)(C)C", "tautomer_b": "CC(O)=CSC[Si](C)(C)C", "delta_h_a_to_b_kj_per_mol": 26.0, "delta_g_a_to_b_kj_per_mol": 27.7}
{"tautomer_a": "CC(C)(C)c1cccc(NCC=O)c1", "tautomer_b": "CC(C)(C)c1cccc(N=CCO)c1", "delta_h_a_to_b_kj_per_mol": 16.2, "delta_g_a_to_b_kj_per_mol": 16.6}
{"tautomer_a": "CC(C)(C)c1cccc(NCC=O)c1", "tautomer_b": "CC(C)(C)c1cccc(NC=CO)c1", "delta_h_a_to_b_kj_per_mol": 26.0, "delta_g_a_to_b_kj_per_mol": 21.5}
{"tautomer_a": "CN(C)c1oc(N)cc1C(C)(C)C", "tautomer_b": "CN(C)C1=C(C(C)(C)C)CC(=N)O1", "delta_h_a_to_b_kj_per_mol": 11.1, "delta_g_a_to_b_kj_per_mol": 11.9}
{"tautomer_a": "COC(CBr)=NCC=O", "tautomer_b": "COC(CBr)=NC=CO", "delta_h_a_to_b_kj_per_mol": 3.0, "delta_g_a_to_b_kj_per_mol": 3.5}
{"tautomer_a": "CN(C)c1ncc(O)cn1", "tautomer_b": "CN(C)C1=NCC(=O)C=N1", "delta_h_a_to_b_kj_per_mol": 77.9, "delta_g_a_to_b_kj_per_mol": 78.3}
{"tautomer_a": "CC(=O)OCCCCCCN", "tautomer_b": "C=C(O)OCCCCCCN", "delta_h_a_to_b_kj_per_mol": 109.6, "delta_g_a_to_b_kj_per_mol": 109.4}
{"tautomer_a": "NC(=O)C(O)(O)C[N+](=O)[O-]", "tautomer_b": "N=C(O)C(O)(O)C[N+](=O)[O-]", "delta_h_a_to_b_kj_per_mol": 55.6, "delta_g_a_to_b_kj_per_mol": 56.4}
{"tautomer_a": "NC(=O)C(O)(O)C[N+](=O)[O-]", "tautomer_b": "N=C(O)C(O)(O)C=[N+]([O-])O", "delta_h_a_to_b_kj_per_mol": 104.7, "delta_g_a_to_b_kj_per_mol": 106.7}
{"tautomer_a": "NC(=O)C(O)(O)C[N+](=O)[O-]", "tautomer_b": "NC(=O)C(O)(O)C=[N+]([O-])O", "delta_h_a_to_b_kj_per_mol": 51.8, "delta_g_a_to_b_kj_per_mol": 54.1}
{"tautomer_a": "O=C(O)CC(=O)c1cccc(-c2ccccc2)c1", "tautomer_b": "O=C(O)C=C(O)c1cccc(-c2ccccc2)c1", "delta_h_a_to_b_kj_per_mol": -10.2, "delta_g_a_to_b_kj_per_mol": -6.8}
{"tautomer_a": "O=C(O)CC(=O)c1cccc(-c2ccccc2)c1", "tautomer_b": "O=C(C=C(O)O)c1cccc(-c2ccccc2)c1", "delta_h_a_to_b_kj_per_mol": 17.2, "delta_g_a_to_b_kj_per_mol": 20.7}
{"tautomer_a": "C=NCC=O", "tautomer_b": "C=NC=CO", "delta_h_a_to_b_kj_per_mol": -2.4, "delta_g_a_to_b_kj_per_mol": 1.8}
{"tautomer_a": "CC(=O)NN1CCC(C=O)CC1", "tautomer_b": "CC(O)=NN1CCC(C=O)CC1", "delta_h_a_to_b_kj_per_mol": 37.2, "delta_g_a_to_b_kj_per_mol": 40.4}
{"tautomer_a": "CC(=O)NN1CCC(C=O)CC1", "tautomer_b": "C=C(O)NN1CCC(C=O)CC1", "delta_h_a_to_b_kj_per_mol": 88.2, "delta_g_a_to_b_kj_per_mol": 92.4}
{"tautomer_a": "CC(=O)NN1CCC(C=O)CC1", "tautomer_b": "CC(O)=NN1CCC(=CO)CC1", "delta_h_a_to_b_kj_per_mol": 49.1, "delta_g_a_to_b_kj_per_mol": 53.0}
{"tautomer_a": "CC(=O)NN1CCC(C=O)CC1", "tautomer_b": "C=C(O)NN1CCC(=CO)CC1", "delta_h_a_to_b_kj_per_mol": 120.1, "delta_g_a_to_b_kj_per_mol": 124.8}
{"tautomer_a": "CC(=O)NCC(C)(C)N(Cc1cnc(N)nn1)C1CCCCC1", "tautomer_b": "C=C(O)NCC(C)(C)N(Cc1c[nH]c(=N)nn1)C1CCCCC1", "delta_h_a_to_b_kj_per_mol": 219.5, "delta_g_a_to_b_kj_per_mol": 218.5}
{"tautomer_a": "CC(=O)NCC(C)(C)N(Cc1cnc(N)nn1)C1CCCCC1", "tautomer_b": "CC(O)=NCC(C)(C)N(Cc1cnc(N)nn1)C1CCCCC1", "delta_h_a_to_b_kj_per_mol": 62.0, "delta_g_a_to_b_kj_per_mol": 59.8}
{"tautomer_a": "CCNC(=O)NC1CO1", "tautomer_b": "CCN=C(O)NC1CO1", "delta_h_a_to_b_kj_per_mol": 78.9, "delta_g_a_to_b_kj_per_mol": 80.6}
{"tautomer_a": "CCNC(=O)NC1CO1", "tautomer_b": "CCNC(O)=NC1CO1", "delta_h_a_to_b_kj_per_mol": 43.4, "delta_g_a_to_b_kj_per_mol": 45.2}